# Bonds broken and formed, calculated (gas phase, 298.15 K, bond dissociation enthalpies in kJ/mol, machine-learned potential, ±1.9 kJ/mol)

COCC1=CCC1 + O -> COC(O)C1=CCC1 + [H][H]; broken C-H in COCC1=CCC1 340.3, O-H in O 496.4; formed C-O in COC(O)C1=CCC1 354.4, H-H in [H][H] 435.4; ΔH 836.7 - 789.8 = 46.9 kJ/mol